Conformers of CC(=O)c1nccc(-c2ccc(C)cc2)n1, computed (isolated molecules, atoms numbered as in the SMILES, hydrogens last, ±0.4 kJ/mol):

{"conformer": "1", "shape": "C1-C2-C4-N5 -3°; C7-C8-C9-C10 15°", "relative_energy_kj_per_mol": 0.0}
{"conformer": "2", "shape": "C1-C2-C4-N5 -180°; C7-C8-C9-C10 -21°", "relative_energy_kj_per_mol": 2.3}